Enthalpies of homolysis of CSC(C)(C)CN (calculated, isolated molecules, 298.15 K, from a machine-learned potential, ±1.8 kJ/mol)

bond  radicals formed                         enthalpy of homolysis (kJ/mol)
C-S   C[S] + C[C](C)CN                        301
C-S   methyl radical ([CH3]) + CC(C)([S])CN   308
C-C   CS[C](C)C + [CH2]N                      319
C-C   CS[C](C)CN + methyl radical ([CH3])     349
C-N   [CH2]C(C)(C)SC + amino radical ([NH2])  358
C-H   CSC(C)(C)[CH]N + hydrogen atom ([H])    378
C-H   [CH2]SC(C)(C)CN + hydrogen atom ([H])   391
N-H   CSC(C)(C)C[NH] + hydrogen atom ([H])    420
C-H   [CH2]C(C)(CN)SC + hydrogen atom ([H])   420